## Reaction enthalpies from bond strengths (computed, gas phase, 298.15 K, bond dissociation enthalpies in kcal/mol, machine-learned potential, ±0.6 kcal/mol)

COC(O)(CCO)CCC(C)=O + Cl (hydrogen chloride) → CC(=O)CCCl + COC(O)CCO: ΔH 9.4 kcal/mol
  broken: C-C in COC(O)(CCO)CCC(C)=O 86.1, Cl-H in Cl (hydrogen chloride) 103.0
  formed: C-Cl in CC(=O)CCCl 84.4, C-H in COC(O)CCO 95.3

COC(O)(CCO)c1ccc(C(F)(F)F)cc1 + [H][H] (hydrogen) → OCCC(O)c1ccc(C(F)(F)F)cc1 + CO (methanol): ΔH -3.5 kcal/mol
  broken: C-O in COC(O)(CCO)c1ccc(C(F)(F)F)cc1 78.0, H-H in [H][H] (hydrogen) 104.1
  formed: C-H in OCCC(O)c1ccc(C(F)(F)F)cc1 80.9, O-H in CO (methanol) 104.7